Enthalpies of isomers, computed (gas phase, 298.15 K)

C11H15FN2OS (±0.03 eV)

isomer	enthalpy above the lowest of these (eV)
NCc1c(CCO)cc(F)c2c1NCSC2	0.000
CS[C@@H]1C[C@H](F)CN1C#C[C@@H]1C[C@H]1C(N)=O	2.096

C15H29N3OS (±0.013 eV)

isomer	enthalpy above the lowest of these (eV)
CS[C@@H]1CCCCC[C@H]1CCCN1CNC[C@@H]1C(N)=O	0.000
CS[C@@H]1CCCCC[C@@H]1CCCN1CNC[C@H]1C(N)=O	0.041
CS[C@@H]1CCCCC[C@@H]1CCCN1CNC[C@@H]1C(N)=O	0.044
CS[C@@H]1CCCCC[C@H]1CCCN1CNC[C@H]1C(N)=O	0.094

C9H5FN2 (±0.02 eV)

isomer	enthalpy above the lowest of these (eV)
N#Cc1c[nH]c2cc(F)ccc12	0.000
N#Cc1cccc2cc(F)[nH]c12	0.130
N#Cc1cc2cccc(F)c2[nH]1	0.166
N#Cc1ccc2c(F)c[nH]c2c1	0.298
C#Cc1ccc2nc(F)[nH]c2c1	1.334
C#Cc1nc2ccc(F)cc2[nH]1	1.420

C7H8F3NO2 (±0.01 eV)

isomer	enthalpy above the lowest of these (eV)
CC(=O)C/N=C/C=C/OC(F)(F)F	0.000
CC(=O)C/N=C/C=C\OC(F)(F)F	0.013
CC(=O)C/N=C\C=C\OC(F)(F)F	0.134
CC(=O)C/N=C\C=C/OC(F)(F)F	0.168

C11H16N8O3S (±0.04 eV)

isomer	enthalpy above the lowest of these (eV)
CO[C@@]1(N)[C@@H](NC(C)=O)[C@@H](Cc2ncsn2)[C@@H]1Oc1nn[nH]n1	0.000
CCc1c(NOC/C=N\O)cnnc1[C@@](S)(OC)c1nnn[nH]1	4.484

C10H9NO3 (±0.03 eV)

isomer	enthalpy above the lowest of these (eV)
O=C[C@@H](/C=C/c1ccncc1)C(=O)O	0.000
O=C(O)/C=C/C=N/Oc1ccccc1	1.216
O=[N+]([O-])c1ccc(/C=C/C=C/O)cc1	2.975

C9H14N2 (±0.02 eV)

isomer	enthalpy above the lowest of these (eV)
CC(C)c1cc(CN)ccn1	0.000
CC(C)c1cccnc1CN	0.088
NCC(CN)c1ccccc1	0.150
CC(C)(C)[C@@H](C#N)CCC#N	0.157
C=C[C@@H]1C[C@H](C)[C@@H](C#N)CN1	0.729
CN(C)/C=C(\CC#N)C1CC1	2.131

C8H11NO3S2 (±0.03 eV)

isomer	enthalpy above the lowest of these (eV)
COCNS(=O)(=O)c1cccc(S)c1	0.000
CCO[C@@H]1CSS[C@@]1(C#CO)C(N)=O	1.222